Distorted molecules: computed positions (pm) and forces (nN, ±0.014); atoms in the order of the SMILES, hydrogens last

**C=C/C=C(/C(=O)C(=C)C)C1CC1**

Energy above the relaxed shape: 76 zJ

| atom | x (pm) | y (pm) | z (pm) | Fx (nN) | Fy (nN) | Fz (nN) |
| --- | --- | --- | --- | --- | --- | --- |
| C1 | -82.3 | -207.0 | -293.8 | -0.976 | 0.590 | -0.860 |
| C2 | -21.8 | -183.7 | -177.6 | 0.488 | 1.288 | 1.555 |
| C3 | -18.3 | -50.4 | -110.1 | -1.557 | -2.362 | -4.419 |
| C4 | 48.2 | -21.0 | -1.0 | 0.676 | -0.308 | 2.916 |
| C5 | 57.9 | 117.8 | 44.0 | 4.045 | 3.552 | 1.459 |
| O6 | 165.9 | 155.8 | 98.1 | -3.908 | -1.317 | -1.617 |
| C7 | -50.6 | 221.7 | 20.2 | 3.734 | -1.842 | 0.479 |
| C8 | -174.7 | 181.2 | 19.1 | -3.937 | 0.751 | -0.465 |
| C9 | -3.3 | 361.6 | 13.7 | -2.216 | 1.251 | -4.009 |
| C10 | 123.1 | -119.9 | 80.2 | 2.939 | -0.458 | -0.411 |
| C11 | 59.8 | -244.9 | 132.5 | -4.586 | 2.723 | -0.756 |
| C12 | 96.0 | -135.0 | 226.7 | -1.167 | 1.386 | 0.335 |
| H13 | -83.6 | -306.2 | -339.3 | 0.062 | 0.658 | 0.225 |
| H14 | -136.2 | -125.5 | -344.4 | 0.455 | -0.812 | 0.198 |
| H15 | 29.3 | -264.2 | -127.6 | 0.183 | -0.198 | 0.149 |
| H16 | -67.5 | 28.6 | -165.2 | -0.158 | 0.098 | 0.037 |
| H17 | -254.5 | 256.4 | 8.8 | 0.468 | -0.844 | 0.161 |
| H18 | -204.0 | 77.4 | 25.2 | 0.109 | 0.080 | 0.153 |
| H19 | 66.7 | 377.4 | -71.5 | -0.609 | -0.384 | 0.993 |
| H20 | 45.9 | 388.1 | 100.9 | 1.575 | 0.865 | 2.639 |
| H21 | -90.2 | 430.4 | -3.8 | 1.185 | -0.914 | 0.435 |
| H22 | 230.9 | -129.0 | 53.8 | -1.502 | 0.208 | 0.223 |
| H23 | -49.0 | -255.4 | 108.0 | 1.849 | -0.051 | 0.575 |
| H24 | 113.0 | -332.3 | 133.9 | 1.958 | -3.057 | 0.010 |
| H25 | 15.2 | -69.9 | 264.1 | 0.772 | -0.956 | -0.070 |
| H26 | 179.4 | -148.5 | 293.3 | 0.123 | 0.055 | 0.069 |

**COCCOCOCc1ccc(C)cc1**

Energy above the relaxed shape: 152 zJ

| atom | x (pm) | y (pm) | z (pm) | Fx (nN) | Fy (nN) | Fz (nN) |
| --- | --- | --- | --- | --- | --- | --- |
| C1 | -64.0 | 333.8 | -30.0 | -5.051 | 0.632 | 0.003 |
| O2 | -43.5 | 260.8 | 88.6 | -0.514 | 0.639 | -0.874 |
| C3 | -112.2 | 137.8 | 85.5 | 0.005 | -0.254 | -0.004 |
| C4 | -72.5 | 60.9 | 208.9 | 0.045 | -0.022 | 0.023 |
| O5 | -139.9 | -64.1 | 204.1 | -0.013 | 0.061 | -0.035 |
| C6 | -82.8 | -160.0 | 287.5 | 0.048 | -0.044 | 0.009 |
| O7 | 43.9 | -203.0 | 245.9 | -0.037 | 0.025 | 0.016 |
| C8 | 42.8 | -270.3 | 120.6 | -0.007 | -0.033 | 0.018 |
| C9 | 57.3 | -178.0 | 2.4 | -0.021 | 0.000 | 0.000 |
| C10 | 159.8 | -83.8 | -1.3 | 0.049 | -0.017 | 0.064 |
| C11 | 174.4 | 0.7 | -110.6 | -0.041 | 0.008 | -0.047 |
| C12 | 88.1 | -7.5 | -219.9 | 0.003 | -0.019 | 0.057 |
| C13 | 102.7 | 84.5 | -337.7 | 0.046 | 0.043 | -0.011 |
| C14 | -13.7 | -102.8 | -216.2 | 0.031 | -0.011 | 0.070 |
| C15 | -29.3 | -186.5 | -106.2 | 0.011 | 0.032 | -0.074 |
| H16 | -202.1 | 362.5 | -49.6 | 6.551 | -1.338 | 0.841 |
| H17 | -27.2 | 278.2 | -116.8 | -0.588 | 0.011 | -0.041 |
| H18 | -9.1 | 427.0 | -20.9 | -0.462 | 0.161 | 0.040 |
| H19 | -220.6 | 153.9 | 83.7 | 0.026 | 0.096 | -0.017 |
| H20 | -84.6 | 80.1 | -3.4 | -0.013 | 0.027 | 0.023 |
| H21 | 35.6 | 46.3 | 208.7 | 0.002 | -0.014 | 0.017 |
| H22 | -100.7 | 115.4 | 299.5 | -0.006 | 0.001 | 0.004 |
| H23 | -67.9 | -121.2 | 388.5 | -0.004 | 0.005 | -0.003 |
| H24 | -153.0 | -243.7 | 288.0 | 0.008 | 0.022 | -0.001 |
| H25 | -49.0 | -329.1 | 110.6 | 0.012 | 0.013 | -0.004 |
| H26 | 127.1 | -339.2 | 124.3 | 0.008 | -0.008 | -0.007 |
| H27 | 227.8 | -75.9 | 82.6 | -0.030 | -0.007 | -0.033 |
| H28 | 254.1 | 73.9 | -111.4 | 0.017 | 0.014 | 0.001 |
| H29 | 19.7 | 155.0 | -343.2 | -0.013 | -0.003 | 0.003 |
| H30 | 195.0 | 142.0 | -331.2 | -0.025 | -0.014 | -0.006 |
| H31 | 104.1 | 28.6 | -431.2 | -0.001 | -0.007 | -0.015 |
| H32 | -82.1 | -111.0 | -299.7 | -0.029 | 0.000 | -0.028 |
| H33 | -110.2 | -258.3 | -104.6 | -0.006 | -0.002 | 0.012 |

**CO/C(CC1CC1)=N/CF**

Energy above the relaxed shape: 32 zJ

| atom | x (pm) | y (pm) | z (pm) | Fx (nN) | Fy (nN) | Fz (nN) |
| --- | --- | --- | --- | --- | --- | --- |
| C1 | 102.4 | -84.8 | -282.8 | -0.269 | 1.213 | 1.976 |
| O2 | 27.5 | -106.6 | -159.8 | 0.141 | 0.953 | -0.495 |
| C3 | -21.8 | 4.8 | -99.5 | 0.522 | -3.387 | 1.223 |
| C4 | -95.7 | -35.0 | 26.9 | 0.692 | 0.364 | -0.313 |
| C5 | -4.9 | -107.2 | 126.7 | -0.429 | 0.061 | -0.716 |
| C6 | -42.5 | -100.4 | 272.1 | 1.963 | 0.090 | -1.105 |
| C7 | 82.2 | -25.7 | 218.3 | -2.138 | 0.118 | 0.044 |
| N8 | 1.0 | 118.2 | -146.6 | 1.179 | 0.114 | -2.112 |
| C9 | -53.3 | 227.8 | -82.6 | 0.567 | 4.334 | 0.409 |
| F10 | 5.9 | 249.3 | 44.7 | -0.599 | -0.249 | -0.778 |
| H11 | 131.2 | -182.6 | -314.3 | 0.122 | -0.774 | -0.493 |
| H12 | 39.9 | -31.9 | -352.7 | -0.291 | -0.073 | -0.613 |
| H13 | 190.0 | -21.8 | -263.3 | -0.301 | -0.364 | 0.087 |
| H14 | -176.7 | -99.3 | -7.7 | -0.156 | -0.176 | 0.483 |
| H15 | -137.0 | 55.0 | 73.9 | 0.038 | -0.507 | -0.148 |
| H16 | 37.6 | -200.3 | 89.2 | -0.305 | 0.391 | 0.260 |
| H17 | -129.0 | -42.7 | 298.1 | -0.270 | 0.315 | 0.215 |
| H18 | -24.2 | -189.2 | 329.7 | -0.096 | -0.119 | 0.358 |
| H19 | 179.5 | -64.3 | 242.4 | 0.175 | 0.002 | 0.185 |
| H20 | 71.3 | 82.3 | 208.6 | 0.377 | -0.554 | 0.160 |
| H21 | -32.7 | 321.9 | -140.3 | -0.070 | -1.475 | 0.842 |
| H22 | -159.8 | 222.3 | -69.1 | -0.851 | -0.275 | 0.536 |

**C=C(C)C=C=CSC**

Energy above the relaxed shape: 160 zJ

| atom | x (pm) | y (pm) | z (pm) | Fx (nN) | Fy (nN) | Fz (nN) |
| --- | --- | --- | --- | --- | --- | --- |
| C1 | -174.3 | -29.5 | -223.6 | 0.311 | 2.289 | 1.986 |
| C2 | -81.4 | 12.1 | -133.4 | 0.624 | 1.336 | -0.672 |
| C3 | -75.5 | 159.4 | -83.2 | 4.006 | -2.043 | -10.790 |
| C4 | 27.0 | -80.1 | -95.0 | 2.254 | 2.219 | 3.444 |
| C5 | 127.5 | -41.2 | -6.7 | -9.342 | -4.322 | -9.051 |
| C6 | 219.4 | -9.5 | 70.7 | 3.485 | 1.306 | 5.388 |
| S7 | 202.9 | -20.9 | 247.5 | 2.586 | 1.352 | 0.074 |
| C8 | 40.6 | -81.1 | 261.7 | -1.158 | -0.800 | 1.407 |
| H9 | -253.1 | 41.6 | -249.6 | 0.268 | -0.747 | -0.329 |
| H10 | -175.8 | -129.5 | -260.4 | -0.094 | -0.691 | -0.406 |
| H11 | -80.6 | 168.4 | 12.3 | -0.868 | 0.587 | 9.903 |
| H12 | -150.0 | 217.0 | -132.6 | -1.163 | 0.628 | -0.398 |
| H13 | 25.7 | 208.1 | -112.7 | -2.389 | -1.584 | 0.537 |
| H14 | 13.4 | -180.5 | -136.3 | 0.999 | 0.303 | 0.658 |
| H15 | 311.7 | 30.0 | 37.3 | 1.423 | 0.574 | -0.229 |
| H16 | -31.6 | -14.5 | 217.1 | -0.370 | 0.220 | -0.275 |
| H17 | 19.6 | -89.5 | 370.9 | 0.243 | -0.171 | -1.394 |
| H18 | 39.7 | -177.5 | 212.6 | -0.815 | -0.457 | 0.146 |

**O=C1NC(=O)[C@H](B(O)O)[C@H]1F**

Energy above the relaxed shape: 138 zJ

| atom | x (pm) | y (pm) | z (pm) | Fx (nN) | Fy (nN) | Fz (nN) |
| --- | --- | --- | --- | --- | --- | --- |
| O1 | 48.0 | -138.1 | 286.6 | 1.459 | -2.336 | 3.328 |
| C2 | 43.0 | -69.7 | 190.8 | -3.454 | 0.513 | -0.386 |
| N3 | -16.5 | 54.8 | 191.5 | 0.934 | 5.403 | -2.992 |
| C4 | -2.7 | 123.8 | 59.6 | 0.478 | -9.419 | 3.669 |
| O5 | -35.8 | 230.5 | 30.0 | -1.679 | 6.794 | -0.385 |
| C6 | 40.7 | 17.0 | -35.8 | 1.728 | -2.626 | 0.198 |
| B7 | -60.6 | 0.7 | -159.7 | 1.404 | 2.833 | 0.054 |
| O8 | -123.1 | 112.9 | -208.3 | 0.315 | 0.496 | 1.381 |
| O9 | -66.9 | -116.6 | -224.7 | 0.801 | -0.553 | 1.837 |
| C10 | 66.2 | -116.5 | 50.6 | 3.299 | 5.879 | -2.087 |
| F11 | 200.9 | -152.7 | 43.0 | -0.913 | -0.141 | -0.211 |
| H12 | -29.9 | 115.9 | 274.3 | 0.257 | -1.818 | -1.004 |
| H13 | 140.7 | 49.9 | -74.0 | -1.172 | -0.554 | -0.017 |
| H14 | -104.9 | 193.3 | -152.6 | -0.412 | -1.951 | -1.140 |
| H15 | -131.8 | -111.2 | -291.7 | -1.491 | -0.182 | -2.042 |
| H16 | 7.2 | -194.5 | 15.2 | -1.553 | -2.337 | -0.204 |

**C=Cc1ccc(CC(C)=O)cc1**

Energy above the relaxed shape: 360 zJ

| atom | x (pm) | y (pm) | z (pm) | Fx (nN) | Fy (nN) | Fz (nN) |
| --- | --- | --- | --- | --- | --- | --- |
| C1 | 142.9 | 116.3 | 392.9 | -7.084 | 0.129 | 2.929 |
| C2 | 31.6 | 71.4 | 329.0 | -0.870 | 0.322 | 2.548 |
| C3 | 21.1 | 15.5 | 194.6 | -0.260 | 0.445 | 0.915 |
| C4 | 130.9 | 19.6 | 111.9 | 1.949 | -1.059 | -7.162 |
| C5 | 119.2 | -28.4 | -26.2 | -2.217 | 0.018 | 5.869 |
| C6 | -8.8 | -86.8 | -58.2 | 8.665 | -0.175 | -7.755 |
| C7 | -14.4 | -141.5 | -199.3 | -4.324 | 2.527 | -1.306 |
| C8 | -4.7 | -22.7 | -306.2 | -11.641 | -4.545 | 9.241 |
| C9 | -121.3 | 67.6 | -325.5 | -1.297 | 1.257 | 8.840 |
| O10 | 92.8 | -14.5 | -359.7 | 14.064 | 2.573 | -8.787 |
| C11 | -112.6 | -90.9 | 18.8 | 0.080 | 3.561 | 9.066 |
| C12 | -99.9 | -36.7 | 149.6 | 0.661 | -0.137 | -0.833 |
| H13 | 230.1 | 113.0 | 345.3 | 5.694 | 0.021 | -2.578 |
| H14 | 137.6 | 158.9 | 495.8 | 0.043 | -0.830 | -1.722 |
| H15 | -66.1 | 70.3 | 381.8 | 1.274 | 0.342 | -0.238 |
| H16 | 227.5 | 64.6 | 135.7 | -0.753 | -0.252 | 0.656 |
| H17 | 204.9 | -31.5 | -93.9 | -0.809 | 0.162 | 0.286 |
| H18 | 59.8 | -212.9 | -223.9 | 1.380 | -0.719 | -0.175 |
| H19 | -113.6 | -185.3 | -220.8 | 0.503 | -0.264 | 0.676 |
| H20 | -148.2 | 117.5 | -208.7 | 1.261 | -2.455 | -4.992 |
| H21 | -95.8 | 151.0 | -379.4 | 0.784 | 2.769 | -2.716 |
| H22 | -212.5 | 21.7 | -351.9 | -1.316 | -0.993 | -0.876 |
| H23 | -201.9 | -128.1 | -4.5 | -5.234 | -2.550 | -2.139 |
| H24 | -183.3 | -34.3 | 217.0 | -0.556 | -0.146 | 0.258 |

**OCC[C@H](O)[C@@H](O)OC(F)(F)F**

Energy above the relaxed shape: 22 zJ

| atom | x (pm) | y (pm) | z (pm) | Fx (nN) | Fy (nN) | Fz (nN) |
| --- | --- | --- | --- | --- | --- | --- |
| O1 | -110.9 | 38.1 | 321.2 | -0.073 | 0.154 | 0.117 |
| C2 | -113.4 | -82.3 | 247.3 | -4.214 | 2.851 | -1.259 |
| C3 | -120.7 | -59.7 | 96.9 | -0.156 | 0.055 | -0.033 |
| C4 | 11.0 | -13.8 | 38.0 | -0.023 | 0.055 | 0.025 |
| O5 | 48.2 | 109.2 | 100.7 | 0.020 | -0.017 | -0.015 |
| C6 | 1.3 | 11.1 | -111.8 | -0.014 | 0.010 | -0.010 |
| O7 | -85.5 | 113.0 | -143.0 | 0.013 | -0.016 | -0.013 |
| O8 | 136.8 | 44.6 | -150.9 | -0.017 | 0.015 | 0.026 |
| C9 | 171.4 | 13.8 | -276.9 | -0.034 | -0.035 | -0.004 |
| F10 | 90.5 | 67.4 | -367.8 | 0.013 | -0.002 | 0.003 |
| F11 | 170.4 | -118.6 | -297.6 | 0.002 | 0.017 | -0.007 |
| F12 | 294.1 | 57.9 | -297.9 | 0.033 | 0.006 | -0.008 |
| H13 | -42.7 | 93.4 | 282.4 | 0.037 | 0.031 | -0.012 |
| H14 | -33.1 | -139.5 | 269.2 | 4.485 | -3.128 | 1.247 |
| H15 | -202.0 | -136.1 | 280.3 | -0.126 | 0.047 | -0.034 |
| H16 | -148.5 | -153.2 | 47.9 | 0.004 | 0.002 | -0.013 |
| H17 | -198.6 | 13.5 | 75.1 | 0.014 | -0.018 | -0.014 |
| H18 | 88.0 | -89.2 | 55.4 | 0.043 | -0.024 | 0.002 |
| H19 | 138.1 | 130.1 | 73.7 | -0.001 | 0.005 | -0.007 |
| H20 | -30.1 | -77.9 | -165.9 | -0.007 | -0.017 | -0.006 |
| H21 | -71.8 | 182.9 | -77.9 | 0.004 | 0.007 | 0.020 |